Tautomeric equilibria, calculated (gas phase, 298.15 K, ±0.4 kcal/mol)

tautomer A	tautomer B	ΔH (A to B) (kcal/mol)	ΔG (A to B) (kcal/mol)
C#CC1NCCC1C=O	C#CC1NCCC1=CO	7.1	7.7
C#Cc1[nH]ccc1S	C#CC1N=CC=C1S	18.5	18.8
C#Cc1[nH]ccc1S	C#CC1=C(S)CC=N1	14.2	14.5
C#Cc1[nH]ccc1S	C#CC1N=CCC1=S	24.0	24.3
C#Cc1[nH]ccc1S	C#CC1NC=CC1=S	17.6	18.2